**Computed proton affinities (isolated molecules, 298.15 K, ±0.02 eV)**

**Oc1coc(F)n1**

ion formed: atom; proton affinity (eV)
Oc1coc(F)[nH+]1: N; 8.582
[OH2+]c1coc(F)n1: O; 7.009

**COC(=O)C=NOC(=O)Cc1ccc(C#N)cc1**

COC(=O)C=[NH+]OC(=O)Cc1ccc(C#N)cc1: N; 8.731
COC(=[OH+])C=NOC(=O)Cc1ccc(C#N)cc1: O; 8.578
COC(=O)C=NOC(=[OH+])Cc1ccc(C#N)cc1: O; 8.573
COC(=O)C=NOC(=O)Cc1ccc(C#[NH+])cc1: N; 8.457
C[OH+]C(=O)C=NOC(=O)Cc1ccc(C#N)cc1: O; 7.798

**COC1CCCC(C#N)N1**

COC1CCCC(C#N)[NH2+]1: N; 9.236
COC1CCCC(C#[NH+])N1: N; 8.581

**O=CCNC(=O)NC[N+](=O)[O-]**

O=CCNC(=[OH+])NC[N+](=O)[O-]: O; 8.987